Electron affinities of radicals (computed, isolated molecules, 298.15 K, ±2 kJ/mol)

radical,anion,electron affinity (kJ/mol)
CN(C=C[NH])CCC(=O)O,CN(C=C[NH-])CCC(=O)O,147
CN(C=CN)C[CH]C(=O)O,CN(C=CN)C[CH-]C(=O)O,188